Heats of reaction, calculated (gas phase, 298.15 K, machine-learned potential, ±0.8 kcal/mol):

| reaction | heat of reaction (kcal/mol) |
| --- | --- |
| C#CC(O)C(=O)OCC=O + [H][H] = C#CC(O)C(=O)OCCO | -21.1 |
| Nc1ccc(-c2ccc([N+](=O)[O-])s2)cc1 + O[N+](=O)[O-] = Nc1ccc(-c2sc([N+](=O)[O-])cc2[N+](=O)[O-])cc1 + O | -23.8 |
| FC(F)c1cccc(CCl)c1 + O[N+](=O)[O-] = O=[N+]([O-])c1ccc(CCl)cc1C(F)F + O | -25.6 |